**Bond dissociation enthalpies (calculated, isolated molecules, 298.15 K, from a machine-learned potential, ±0.5 kcal/mol)**

**O=Cc1c[nH]c(S)n1**

| bond | radicals formed | bond dissociation enthalpy (kcal/mol) |
| --- | --- | --- |
| S-H | O=Cc1c[nH]c([S])n1 + hydrogen atom, [H] | 77.2 |
| N-H | O=CC1=C[N]C(S)=N1 + hydrogen atom, [H] | 88.9 |
| C-S | O=Cc1c[nH][c]n1 + sulfanyl radical, [SH] | 91.7 |
| C-H | O=[C]c1c[nH]c(S)n1 + hydrogen atom, [H] | 92.0 |
| C-C | formyl radical, [CH]=O + Sc1n[c]c[nH]1 | 105.4 |
| C-H | O=Cc1[c][nH]c(S)n1 + hydrogen atom, [H] | 121.9 |

**O=Cc1nc(-c2ccccc2)c[nH]1**

| bond | radicals formed | bond dissociation enthalpy (kcal/mol) |
| --- | --- | --- |
| C-H | O=[C]c1nc(-c2ccccc2)c[nH]1 + hydrogen atom, [H] | 94.3 |
| N-H | O=CC1=NC(c2ccccc2)=C[N]1 + hydrogen atom, [H] | 95.7 |
| C-C | formyl radical, [CH]=O + [c]1nc(-c2ccccc2)c[nH]1 | 105.8 |
| C-H | O=Cc1nc(-c2c[c]ccc2)c[nH]1 + hydrogen atom, [H] | 112.6 |
| C-H | O=Cc1nc(-c2cc[c]cc2)c[nH]1 + hydrogen atom, [H] | 113.0 |
| C-H | O=Cc1nc(-c2[c]cccc2)c[nH]1 + hydrogen atom, [H] | 114.3 |
| C-H | O=Cc1nc(-c2ccccc2)[c][nH]1 + hydrogen atom, [H] | 119.8 |
| C-C | O=Cc1n[c]c[nH]1 + phenyl radical, [c]1ccccc1 | 124.8 |

**O=Cc1nc(Br)c[nH]1**

| bond | radicals formed | bond dissociation enthalpy (kcal/mol) |
| --- | --- | --- |
| C-Br | O=Cc1n[c]c[nH]1 + bromine atom, [Br] | 84.6 |
| C-H | O=[C]c1nc(Br)c[nH]1 + hydrogen atom, [H] | 94.6 |
| N-H | O=CC1=NC(Br)=C[N]1 + hydrogen atom, [H] | 98.6 |
| C-C | formyl radical, [CH]=O + Brc1c[nH][c]n1 | 106.0 |
| C-H | O=Cc1nc(Br)[c][nH]1 + hydrogen atom, [H] | 122.0 |

**O=Cc1nc(C2CC2)c[nH]1**

| bond | radicals formed | bond dissociation enthalpy (kcal/mol) |
| --- | --- | --- |
| C-H | O=[C]c1nc(C2CC2)c[nH]1 + hydrogen atom, [H] | 94.1 |
| N-H | O=CC1=NC(C2CC2)=C[N]1 + hydrogen atom, [H] | 96.4 |
| C-H | O=Cc1nc([C]2CC2)c[nH]1 + hydrogen atom, [H] | 101.6 |
| C-C | formyl radical, [CH]=O + [c]1nc(C2CC2)c[nH]1 | 106.0 |
| C-H | O=Cc1nc(C2[CH]C2)c[nH]1 + hydrogen atom, [H] | 110.1 |
| C-C | O=Cc1n[c]c[nH]1 + [CH]1CC1 | 119.8 |
| C-H | O=Cc1nc(C2CC2)[c][nH]1 + hydrogen atom, [H] | 120.4 |

**O=Cc1nc(Cl)c[nH]1**

| bond | radicals formed | bond dissociation enthalpy (kcal/mol) |
| --- | --- | --- |
| C-H | O=[C]c1nc(Cl)c[nH]1 + hydrogen atom, [H] | 94.5 |
| N-H | O=CC1=NC(Cl)=C[N]1 + hydrogen atom, [H] | 98.4 |
| C-Cl | O=Cc1n[c]c[nH]1 + chlorine atom, [Cl] | 99.6 |
| C-C | formyl radical, [CH]=O + Clc1c[nH][c]n1 | 106.1 |
| C-H | O=Cc1nc(Cl)[c][nH]1 + hydrogen atom, [H] | 122.0 |

**O=Cc1nc(O)c[nH]1**

| bond | radicals formed | bond dissociation enthalpy (kcal/mol) |
| --- | --- | --- |
| O-H | [O]c1c[nH]c(C=O)n1 + hydrogen atom, [H] | 85.6 |
| N-H | O=CC1=NC(O)=C[N]1 + hydrogen atom, [H] | 92.0 |
| C-H | O=[C]c1nc(O)c[nH]1 + hydrogen atom, [H] | 94.1 |
| C-C | formyl radical, [CH]=O + Oc1c[nH][c]n1 | 107.0 |
| C-O | O=Cc1n[c]c[nH]1 + hydroxyl radical, [OH] | 117.6 |
| C-H | O=Cc1nc(O)[c][nH]1 + hydrogen atom, [H] | 122.1 |